Acidities (calculated, gas phase, 298.15 K, ±0.5 kcal/mol):

**NC(=O)c1cc(O)cc(Br)n1**

| ion formed | atom | deprotonation enthalpy (kcal/mol) |
| --- | --- | --- |
| NC(=O)c1cc([O-])cc(Br)n1 | O | 325.9 |
| [NH-]C(=O)c1cc(O)cc(Br)n1 | N | 355.6 |

**CC(C)(C)c1cc2cccc(C3CC3)c2[nH]1**

| ion formed | atom | deprotonation enthalpy (kcal/mol) |
| --- | --- | --- |
| CC(C)(C)c1cc2cccc(C3CC3)c2[n-]1 | N | 346.2 |

**Nc1ccc(N2CCCO2)cc1**

| ion formed | atom | deprotonation enthalpy (kcal/mol) |
| --- | --- | --- |
| [NH-]c1ccc(N2CCCO2)cc1 | N | 364.5 |

**O=C(OCS)c1cccc(Cl)c1**

| ion formed | atom | deprotonation enthalpy (kcal/mol) |
| --- | --- | --- |
| O=C(OC[S-])c1cccc(Cl)c1 | S | 341.2 |

**FC(F)(F)N1CCC(S)CC1**

| ion formed | atom | deprotonation enthalpy (kcal/mol) |
| --- | --- | --- |
| FC(F)(F)N1CCC([S-])CC1 | S | 345.7 |

**CP(CS(=O)(=O)c1ccc2c[nH]nc2c1)C(C=NO)S(N)(=O)=O**

| ion formed | atom | deprotonation enthalpy (kcal/mol) |
| --- | --- | --- |
| CP(CS(=O)(=O)c1ccc2c[n-]nc2c1)C(C=NO)S(N)(=O)=O | N | 322.6 |
| CP(CS(=O)(=O)c1ccc2c[nH]nc2c1)C(C=NO)S([NH-])(=O)=O | N | 331.3 |
| CP([CH-]S(=O)(=O)c1ccc2c[nH]nc2c1)C(C=NO)S(N)(=O)=O | C | 341.8 |
| CP(CS(=O)(=O)c1ccc2c[nH]nc2c1)C(C=N[O-])S(N)(=O)=O | O | 342.1 |

**CS(=O)(=O)c1ccc(CO)[nH]1**

| ion formed | atom | deprotonation enthalpy (kcal/mol) |
| --- | --- | --- |
| CS(=O)(=O)c1ccc(CO)[n-]1 | N | 331.7 |
| CS(=O)(=O)c1ccc(C[O-])[nH]1 | O | 353.1 |
| [CH2-]S(=O)(=O)c1ccc(CO)[nH]1 | C | 361.2 |

**c1ccc(-c2cc[nH]n2)cc1**

| ion formed | atom | deprotonation enthalpy (kcal/mol) |
| --- | --- | --- |
| c1ccc(-c2cc[n-]n2)cc1 | N | 347.0 |

**CC(C)(C)C=NOC(=O)CCN**

| ion formed | atom | deprotonation enthalpy (kcal/mol) |
| --- | --- | --- |
| CC(C)(C)C=NOC(=O)[CH-]CN | C | 363.9 |
| CC(C)(C)C=NOC(=O)CC[NH-] | N | 390.4 |